Computed deprotonation enthalpies (gas phase, 298.15 K, from a machine-learned potential, ±0.02 eV)

Sc1ccc(S)nn1:

ion formed,atom,deprotonation enthalpy (eV)
[S-]c1ccc(S)nn1,S,14.382

Sc1cccnn1:

ion formed,atom,deprotonation enthalpy (eV)
[S-]c1cccnn1,S,14.501